A relaxed molecule, calculated positions (bohr). Atoms in no particular order

atom x y z
C1 1.512 1.025 -0.448
H2 0.776 -7.024 -0.857
O3 -2.463 -1.080 -1.061
S4 1.346 -3.294 -3.293
H5 -2.454 5.955 3.820
H6 1.259 2.056 -2.207
C7 0.081 -1.482 -0.553
H8 -0.601 8.453 2.507
H9 0.285 -1.787 3.011
O10 0.287 4.993 1.186
H11 0.145 -7.444 -4.157
O12 0.421 -2.931 1.580
H13 0.710 6.385 4.836
C14 -0.575 6.542 3.243
H15 3.521 0.661 -0.161
C16 0.578 2.566 1.752
O17 0.170 1.694 3.831
C18 -0.131 -6.235 -2.522
H19 -2.592 -0.971 -2.898
O20 -0.150 -2.179 -5.419
H21 -2.130 -5.896 -2.185

SMILES: COC(=O)CC(O)(O)[S@@](C)=O